Computed bond strengths (isolated molecules, 298.15 K, machine-learned potential, ±0.5 kcal/mol)

**CC1CCCCC1N**

bond: radicals formed, bond dissociation enthalpy (kcal/mol)
C-N: CC1[CH]CCCC1 + [NH2] (amino radical), 86.5
C-C: [CH3] (methyl radical) + NC1[CH]CCCC1, 89.6
C-H: CC1CCCC[C]1N + [H] (hydrogen atom), 91.4
C-H: C[C]1CCCCC1N + [H] (hydrogen atom), 98.0
C-H: CC1CC[CH]CC1N + [H] (hydrogen atom), 99.0
C-H: CC1[CH]CCCC1N + [H] (hydrogen atom), 99.1
C-H: CC1C[CH]CCC1N + [H] (hydrogen atom), 99.4
C-H: CC1CCC[CH]C1N + [H] (hydrogen atom), 99.6
N-H: CC1CCCCC1[NH] + [H] (hydrogen atom), 100.0
C-H: [CH2]C1CCCCC1N + [H] (hydrogen atom), 101.3

**CC1CCCCC1N(C)C**

C-N: C[N]C1CCCCC1C + [CH3] (methyl radical), 75.8
C-N: CC1[CH]CCCC1 + C[N]C, 77.3
C-C: [CH3] (methyl radical) + CN(C)C1[CH]CCCC1, 88.7
C-H: [CH2]N(C)C1CCCCC1C + [H] (hydrogen atom), 90.6
C-H: CC1CCCC[C]1N(C)C + [H] (hydrogen atom), 93.4
C-H: C[C]1CCCCC1N(C)C + [H] (hydrogen atom), 97.2
C-H: CC1CC[CH]CC1N(C)C + [H] (hydrogen atom), 98.8
C-H: CC1CCC[CH]C1N(C)C + [H] (hydrogen atom), 98.9
C-H: CC1C[CH]CCC1N(C)C + [H] (hydrogen atom), 99.0
C-H: CC1[CH]CCCC1N(C)C + [H] (hydrogen atom), 99.1
C-H: [CH2]C1CCCCC1N(C)C + [H] (hydrogen atom), 101.4

**CC1CCCCC1O**

C-C: [CH3] (methyl radical) + OC1[CH]CCCC1, 89.8
C-H: CC1CCCC[C]1O + [H] (hydrogen atom), 94.4
C-O: CC1[CH]CCCC1 + [OH] (hydroxyl radical), 96.0
C-H: C[C]1CCCCC1O + [H] (hydrogen atom), 98.3
C-H: CC1CC[CH]CC1O + [H] (hydrogen atom), 99.0
C-H: CC1[CH]CCCC1O + [H] (hydrogen atom), 99.1
C-H: CC1C[CH]CCC1O + [H] (hydrogen atom), 99.2
C-H: CC1CCC[CH]C1O + [H] (hydrogen atom), 100.0
C-H: [CH2]C1CCCCC1O + [H] (hydrogen atom), 101.8
O-H: CC1CCCCC1[O] + [H] (hydrogen atom), 105.6

**CC1CCCCC1S(C)(=O)=O**

C-S: CC1CCCCC1[S](=O)=O + [CH3] (methyl radical), 68.7
C-S: CC1[CH]CCCC1 + C[S](=O)=O, 70.5
C-C: [CH3] (methyl radical) + CS(=O)(=O)C1[CH]CCCC1, 87.9
C-H: CC1CCCC[C]1S(C)(=O)=O + [H] (hydrogen atom), 96.7
C-H: C[C]1CCCCC1S(C)(=O)=O + [H] (hydrogen atom), 97.3
C-H: CC1CCC[CH]C1S(C)(=O)=O + [H] (hydrogen atom), 98.9
C-H: CC1CC[CH]CC1S(C)(=O)=O + [H] (hydrogen atom), 99.2
C-H: CC1C[CH]CCC1S(C)(=O)=O + [H] (hydrogen atom), 99.2
C-H: CC1[CH]CCCC1S(C)(=O)=O + [H] (hydrogen atom), 99.4
C-H: [CH2]C1CCCCC1S(C)(=O)=O + [H] (hydrogen atom), 101.3
C-H: [CH2]S(=O)(=O)C1CCCCC1C + [H] (hydrogen atom), 104.4

**CCC1CCCCC1C**

C-C: [CH2]C (ethyl radical) + CC1[CH]CCCC1, 86.4
C-C: CCC1[CH]CCCC1 + [CH3] (methyl radical), 87.7
C-C: [CH3] (methyl radical) + [CH2]C1CCCCC1C, 88.4
C-H: CC[C]1CCCCC1C + [H] (hydrogen atom), 97.0
C-H: CCC1CCCC[C]1C + [H] (hydrogen atom), 97.3
C-H: C[CH]C1CCCCC1C + [H] (hydrogen atom), 97.5
C-H: CCC1[CH]CCCC1C + [H] (hydrogen atom), 98.6
C-H: CCC1C[CH]CCC1C + [H] (hydrogen atom), 98.8
C-H: CCC1CC[CH]CC1C + [H] (hydrogen atom), 98.9
C-H: CCC1CCC[CH]C1C + [H] (hydrogen atom), 99.0
C-H: [CH2]CC1CCCCC1C + [H] (hydrogen atom), 100.9
C-H: [CH2]C1CCCCC1CC + [H] (hydrogen atom), 101.2

**CCC1CCCCC1C#N**

C-C: [CH2]C (ethyl radical) + N#CC1[CH]CCCC1, 89.7
C-C: [CH3] (methyl radical) + [CH2]C1CCCCC1C#N, 89.8
C-H: CCC1CCCC[C]1C#N + [H] (hydrogen atom), 90.8
C-H: CC[C]1CCCCC1C#N + [H] (hydrogen atom), 98.5
C-H: C[CH]C1CCCCC1C#N + [H] (hydrogen atom), 99.1
C-H: CCC1C[CH]CCC1C#N + [H] (hydrogen atom), 99.1
C-H: CCC1CC[CH]CC1C#N + [H] (hydrogen atom), 99.6
C-H: CCC1[CH]CCCC1C#N + [H] (hydrogen atom), 99.7
C-H: CCC1CCC[CH]C1C#N + [H] (hydrogen atom), 100.4
C-H: [CH2]CC1CCCCC1C#N + [H] (hydrogen atom), 101.0
C-C: CCC1[CH]CCCC1 + [C]#N, 121.2

**CCC1CCCCC1C(=O)OC**

C-O: CCC1CCCCC1C([O])=O + [CH3] (methyl radical), 87.2
C-C: [CH2]C (ethyl radical) + COC(=O)C1[CH]CCCC1, 88.4
C-C: [CH3] (methyl radical) + [CH2]C1CCCCC1C(=O)OC, 89.2
C-H: CCC1CCCC[C]1C(=O)OC + [H] (hydrogen atom), 91.8
C-C: CCC1[CH]CCCC1 + CO[C]=O, 92.9
C-H: CC[C]1CCCCC1C(=O)OC + [H] (hydrogen atom), 98.3
C-H: C[CH]C1CCCCC1C(=O)OC + [H] (hydrogen atom), 98.4
C-H: CCC1[CH]CCCC1C(=O)OC + [H] (hydrogen atom), 98.9
C-H: CCC1C[CH]CCC1C(=O)OC + [H] (hydrogen atom), 99.2
C-H: CCC1CC[CH]CC1C(=O)OC + [H] (hydrogen atom), 99.2
C-H: [CH2]OC(=O)C1CCCCC1CC + [H] (hydrogen atom), 99.3
C-H: CCC1CCC[CH]C1C(=O)OC + [H] (hydrogen atom), 100.0
C-O: CCC1CCCCC1[C]=O + C[O] (methoxy radical), 100.0
C-H: [CH2]CC1CCCCC1C(=O)OC + [H] (hydrogen atom), 101.2

**CCC1CCCCC1C(F)(F)F**

C-C: [CH2]C (ethyl radical) + FC(F)(F)C1[CH]CCCC1, 86.0
C-C: [CH3] (methyl radical) + [CH2]C1CCCCC1C(F)(F)F, 88.9
C-H: CC[C]1CCCCC1C(F)(F)F + [H] (hydrogen atom), 96.8
C-H: C[CH]C1CCCCC1C(F)(F)F + [H] (hydrogen atom), 97.8
C-H: CCC1CCCC[C]1C(F)(F)F + [H] (hydrogen atom), 98.4
C-C: CCC1[CH]CCCC1 + F[C](F)F, 98.5
C-H: CCC1[CH]CCCC1C(F)(F)F + [H] (hydrogen atom), 99.2
C-H: CCC1C[CH]CCC1C(F)(F)F + [H] (hydrogen atom), 99.3
C-H: CCC1CC[CH]CC1C(F)(F)F + [H] (hydrogen atom), 99.4
C-H: CCC1CCC[CH]C1C(F)(F)F + [H] (hydrogen atom), 99.8
C-H: [CH2]CC1CCCCC1C(F)(F)F + [H] (hydrogen atom), 100.8
C-F: CCC1CCCCC1[C](F)F + [F] (fluorine atom), 125.7